Computed isomers (isolated molecules, 298.15 K):

**C4H5Cl2NO (±0.4 kcal/mol)**

isomer	ΔH relative to the lowest isomer listed (kcal/mol)
O=C1C[C@H](Cl)CN1Cl	6.2
N#C[C@](O)(Cl)CCCl	0.0

**C7H7ClFN (±0.5 kcal/mol)**

isomer	ΔH relative to the lowest isomer listed (kcal/mol)
F[C@H](CCl)c1ccncc1	7.9
Nc1ccc([C@H](F)Cl)cc1	0.0
FC[C@H](Cl)c1ccncc1	9.2
Fc1cccc(NCCl)c1	3.9
FCNc1cccc(Cl)c1	2.8
F[C@H](Cl)Cc1ccncc1	5.7

**C7H8F3N (±0.2 kcal/mol)**

isomer	ΔH relative to the lowest isomer listed (kcal/mol)
C=C(C)/C=C\C=N/C(F)(F)F	7.4
C=C(C)/C=C\C=N\C(F)(F)F	4.0
C=C(C)/C=C/C=N\C(F)(F)F	2.2
C=C(C)/C=C/C=N/C(F)(F)F	0.0

**C6H7NO2Si (±0.5 kcal/mol)**

isomer	ΔH relative to the lowest isomer listed (kcal/mol)
C#C[C@H]1C(=O)NC(=O)[C@@H]1[SiH3]	34.8
O=C(O)c1ncccc1[SiH3]	0.0
O=C(O)c1cccnc1[SiH3]	5.6
O=[N+]([O-])c1cccc([SiH3])c1	75.7
O=[N+]([O-])c1ccc([SiH3])cc1	75.8

**C10H18N4O (±0.2 kcal/mol)**

isomer	ΔH relative to the lowest isomer listed (kcal/mol)
C#CN1CNC[C@H]2[C@H]1[C@H](CO)C[C@H]2NN	1.0
C#CN1CNC[C@H]2[C@H]1[C@@H](CO)C[C@H]2NN	0.1
C#CN1CNC[C@H]2[C@H]1[C@@H](CO)C[C@@H]2NN	0.0
C#CN1CNC[C@H]2[C@H]1[C@H](CO)C[C@@H]2NN	2.8

**C9H10FNO2S (±0.6 kcal/mol)**

isomer	ΔH relative to the lowest isomer listed (kcal/mol)
CS(=O)(=O)CC(=N)c1ccc(F)cc1	0.0
C=Cc1cccc(S(=O)(=O)NCF)c1	5.8
C=CCNS(=O)(=O)c1cccc(F)c1	11.9
CS[C@H](F)Cc1ccc([N+](=O)[O-])cc1	48.5
CS(=O)(=O)[C@H]1CN1c1ccc(F)cc1	26.2